Bond strengths of O=[N+]([O-])C=CCS, calculated (isolated molecules, 298.15 K, from a machine-learned potential, ±0.4 kcal/mol):

bond  radicals formed                                 bond dissociation enthalpy (kcal/mol)
C-S   [CH2]C=C[N+](=O)[O-] + sulfanyl radical ([SH])  58.4
C-N   O=[N+][O-] + [CH]=CCS                           71.4
C-H   O=[N+]([O-])C=C[CH]S + hydrogen atom ([H])      79.9
S-H   O=[N+]([O-])C=CC[S] + hydrogen atom ([H])       87.9
C-C   [CH]=C[N+](=O)[O-] + [CH2]S                     97.6
C-H   O=[N+]([O-])C=[C]CS + hydrogen atom ([H])       109.6
C-H   O=[N+]([O-])[C]=CCS + hydrogen atom ([H])       117.0